## Computed bond dissociation enthalpy by substituent (isolated molecules, 298.15 K, from a machine-learned potential, ±0.5 kcal/mol)

substituent	molecule	product	bond dissociation enthalpy (kcal/mol)
tert-butyl	CC(C)(C)c1cccc(CC=O)c1	CC(C)(C)c1[c]c(CC=O)ccc1 + [H]	111.4
H	O=CCc1ccccc1	O=CCc1[c]cccc1 + [H]	112.7
methylsulfinyl	CS(=O)c1cccc(CC=O)c1	CS(=O)c1[c]c(CC=O)ccc1 + [H]	113.1
chloromethyl	O=CCc1cccc(CCl)c1	O=CCc1[c]c(CCl)ccc1 + [H]	113.1
amino	Nc1cccc(CC=O)c1	Nc1[c]c(CC=O)ccc1 + [H]	113.4
oxiranyl	O=CCc1cccc(C2CO2)c1	O=CCc1[c]c(C2CO2)ccc1 + [H]	113.8
peroxycarboxy	O=CCc1cccc(C(=O)OO)c1	O=CCc1[c]c(C(=O)OO)ccc1 + [H]	114.0
ethynyl	C#Cc1cccc(CC=O)c1	C#Cc1[c]c(CC=O)ccc1 + [H]	114.0
azido	[N-]=[N+]=Nc1cccc(CC=O)c1	[N-]=[N+]=Nc1[c]c(CC=O)ccc1 + [H]	115.0

substituent	molecule	product	bond dissociation enthalpy (kcal/mol)
tert-butyl	CC(C)(C)CNC(=O)OC[N+](=O)[O-]	CC(C)(C)CNC([O])=O + [CH2][N+](=O)[O-]	88.5
aminomethyl	NCCNC(=O)OC[N+](=O)[O-]	NCCNC([O])=O + [CH2][N+](=O)[O-]	88.6
acetoxy	CC(=O)OCNC(=O)OC[N+](=O)[O-]	CC(=O)OCNC([O])=O + [CH2][N+](=O)[O-]	88.7
H	CNC(=O)OC[N+](=O)[O-]	CNC([O])=O + [CH2][N+](=O)[O-]	88.7
cyclopropyl	O=C(NCC1CC1)OC[N+](=O)[O-]	[O]C(=O)NCC1CC1 + [CH2][N+](=O)[O-]	88.8
ethyl	CCCNC(=O)OC[N+](=O)[O-]	CCCNC([O])=O + [CH2][N+](=O)[O-]	88.8
amino	NCNC(=O)OC[N+](=O)[O-]	NCNC([O])=O + [CH2][N+](=O)[O-]	88.8
acetyl	CC(=O)CNC(=O)OC[N+](=O)[O-]	CC(=O)CNC([O])=O + [CH2][N+](=O)[O-]	88.9
fluoro	O=C(NCF)OC[N+](=O)[O-]	[O]C(=O)NCF + [CH2][N+](=O)[O-]	88.9
methyl	CCNC(=O)OC[N+](=O)[O-]	CCNC([O])=O + [CH2][N+](=O)[O-]	88.9
formyl	O=CCNC(=O)OC[N+](=O)[O-]	[O]C(=O)NCC=O + [CH2][N+](=O)[O-]	88.9
ethynyl	C#CCNC(=O)OC[N+](=O)[O-]	C#CCNC([O])=O + [CH2][N+](=O)[O-]	88.9
methoxycarbonyl	COC(=O)CNC(=O)OC[N+](=O)[O-]	COC(=O)CNC([O])=O + [CH2][N+](=O)[O-]	89.0
isopropyl	CC(C)CNC(=O)OC[N+](=O)[O-]	CC(C)CNC([O])=O + [CH2][N+](=O)[O-]	89.0
dimethylamino	CN(C)CNC(=O)OC[N+](=O)[O-]	CN(C)CNC([O])=O + [CH2][N+](=O)[O-]	89.1
hydroxymethyl	O=C(NCCO)OC[N+](=O)[O-]	[O]C(=O)NCCO + [CH2][N+](=O)[O-]	89.1
carboxy	O=C(O)CNC(=O)OC[N+](=O)[O-]	[O]C(=O)NCC(=O)O + [CH2][N+](=O)[O-]	89.1
chloro	O=C(NCCl)OC[N+](=O)[O-]	[O]C(=O)NCCl + [CH2][N+](=O)[O-]	89.1
carbamoyl	NC(=O)CNC(=O)OC[N+](=O)[O-]	NC(=O)CNC([O])=O + [CH2][N+](=O)[O-]	89.1
methoxy	COCNC(=O)OC[N+](=O)[O-]	COCNC([O])=O + [CH2][N+](=O)[O-]	89.2
bromo	O=C(NCBr)OC[N+](=O)[O-]	[O]C(=O)NCBr + [CH2][N+](=O)[O-]	89.2
mercapto	O=C(NCS)OC[N+](=O)[O-]	[O]C(=O)NCS + [CH2][N+](=O)[O-]	89.2
vinyl	C=CCNC(=O)OC[N+](=O)[O-]	C=CCNC([O])=O + [CH2][N+](=O)[O-]	89.2
hydroxy	O=C(NCO)OC[N+](=O)[O-]	[O]C(=O)NCO + [CH2][N+](=O)[O-]	89.2
trifluoromethyl	O=C(NCC(F)(F)F)OC[N+](=O)[O-]	[O]C(=O)NCC(F)(F)F + [CH2][N+](=O)[O-]	89.3
phenyl	O=C(NCc1ccccc1)OC[N+](=O)[O-]	[O]C(=O)NCc1ccccc1 + [CH2][N+](=O)[O-]	89.3
cyano	N#CCNC(=O)OC[N+](=O)[O-]	N#CCNC([O])=O + [CH2][N+](=O)[O-]	89.5
methylthio	CSCNC(=O)OC[N+](=O)[O-]	CSCNC([O])=O + [CH2][N+](=O)[O-]	89.7
nitro	O=C(NC[N+](=O)[O-])OC[N+](=O)[O-]	[O]C(=O)NC[N+](=O)[O-] + [CH2][N+](=O)[O-]	89.8
benzyl	O=C(NCCc1ccccc1)OC[N+](=O)[O-]	[O]C(=O)NCCc1ccccc1 + [CH2][N+](=O)[O-]	89.8
acetamido	CC(=O)NCNC(=O)OC[N+](=O)[O-]	CC(=O)NCNC([O])=O + [CH2][N+](=O)[O-]	89.9
methylsulfonyl	CS(=O)(=O)CNC(=O)OC[N+](=O)[O-]	CS(=O)(=O)CNC([O])=O + [CH2][N+](=O)[O-]	90.6

substituent	molecule	product	bond dissociation enthalpy (kcal/mol)
tert-butyl	CC(C)(C)c1cccc(C(F)(F)F)n1	CC(C)(C)c1c[c]cc(C(F)(F)F)n1 + [H]	111.7
aminomethyl	NCc1cccc(C(F)(F)F)n1	NCc1c[c]cc(C(F)(F)F)n1 + [H]	112.4
dimethylamino	CN(C)c1cccc(C(F)(F)F)n1	CN(C)c1c[c]cc(C(F)(F)F)n1 + [H]	112.4
isopropyl	CC(C)c1cccc(C(F)(F)F)n1	CC(C)c1c[c]cc(C(F)(F)F)n1 + [H]	112.5
ethyl	CCc1cccc(C(F)(F)F)n1	CCc1c[c]cc(C(F)(F)F)n1 + [H]	112.5
benzyl	FC(F)(F)c1cccc(Cc2ccccc2)n1	FC(F)(F)c1c[c]cc(Cc2ccccc2)n1 + [H]	112.6
cyclopropyl	FC(F)(F)c1cccc(C2CC2)n1	FC(F)(F)c1c[c]cc(C2CC2)n1 + [H]	112.6
phenyl	FC(F)(F)c1cccc(-c2ccccc2)n1	FC(F)(F)c1c[c]cc(-c2ccccc2)n1 + [H]	112.7
vinyl	C=Cc1cccc(C(F)(F)F)n1	C=Cc1c[c]cc(C(F)(F)F)n1 + [H]	112.7
amino	Nc1cccc(C(F)(F)F)n1	Nc1c[c]cc(C(F)(F)F)n1 + [H]	112.7
H	2-trifluoromethylpyridine, FC(F)(F)c1ccccn1	FC(F)(F)c1c[c]ccn1 + [H]	112.7
methylthio	CSc1cccc(C(F)(F)F)n1	CSc1c[c]cc(C(F)(F)F)n1 + [H]	112.8
acetyl	CC(=O)c1cccc(C(F)(F)F)n1	CC(=O)c1c[c]cc(C(F)(F)F)n1 + [H]	112.8
mercapto	FC(F)(F)c1cccc(S)n1	FC(F)(F)c1c[c]cc(S)n1 + [H]	112.9
hydroxymethyl	OCc1cccc(C(F)(F)F)n1	OCc1c[c]cc(C(F)(F)F)n1 + [H]	113.0
acetamido	CC(=O)Nc1cccc(C(F)(F)F)n1	CC(=O)Nc1c[c]cc(C(F)(F)F)n1 + [H]	113.0
formyl	O=Cc1cccc(C(F)(F)F)n1	O=Cc1c[c]cc(C(F)(F)F)n1 + [H]	113.0
ethynyl	C#Cc1cccc(C(F)(F)F)n1	C#Cc1c[c]cc(C(F)(F)F)n1 + [H]	113.1
methoxy	COc1cccc(C(F)(F)F)n1	COc1c[c]cc(C(F)(F)F)n1 + [H]	113.1
methoxycarbonyl	COC(=O)c1cccc(C(F)(F)F)n1	COC(=O)c1c[c]cc(C(F)(F)F)n1 + [H]	113.1
carbamoyl	NC(=O)c1cccc(C(F)(F)F)n1	NC(=O)c1c[c]cc(C(F)(F)F)n1 + [H]	113.1
bromo	FC(F)(F)c1cccc(Br)n1	FC(F)(F)c1c[c]cc(Br)n1 + [H]	113.1
methylsulfonyl	CS(=O)(=O)c1cccc(C(F)(F)F)n1	CS(=O)(=O)c1c[c]cc(C(F)(F)F)n1 + [H]	113.3
hydroxy	Oc1cccc(C(F)(F)F)n1	Oc1c[c]cc(C(F)(F)F)n1 + [H]	113.3
chloro	FC(F)(F)c1cccc(Cl)n1	FC(F)(F)c1c[c]cc(Cl)n1 + [H]	113.3
acetoxy	CC(=O)Oc1cccc(C(F)(F)F)n1	CC(=O)Oc1c[c]cc(C(F)(F)F)n1 + [H]	113.4
carboxy	O=C(O)c1cccc(C(F)(F)F)n1	O=C(O)c1c[c]cc(C(F)(F)F)n1 + [H]	113.5
trifluoromethyl	FC(F)(F)c1cccc(C(F)(F)F)n1	FC(F)(F)c1c[c]cc(C(F)(F)F)n1 + [H]	113.5
cyano	N#Cc1cccc(C(F)(F)F)n1	N#Cc1c[c]cc(C(F)(F)F)n1 + [H]	113.6
fluoro	Fc1cccc(C(F)(F)F)n1	Fc1c[c]cc(C(F)(F)F)n1 + [H]	113.6
nitro	O=[N+]([O-])c1cccc(C(F)(F)F)n1	O=[N+]([O-])c1c[c]cc(C(F)(F)F)n1 + [H]	113.9